Calculated enthalpies of homolysis (gas phase, 298.15 K, ±2 kJ/mol):

ClC(Cl)Cc1ccco1

bond: radicals formed, enthalpy of homolysis (kJ/mol)
- C-H: ClC(Cl)Cc1[c]cco1 + [H], 503.2
- C-H: ClC(Cl)Cc1c[c]co1 + [H], 502.4
- C-H: ClC(Cl)Cc1cc[c]o1 + [H], 502.2
- C-C: [CH2]C(Cl)Cl + [c]1ccco1, 471.3
- C-H: Cl[C](Cl)Cc1ccco1 + [H], 401.6
- C-H: ClC(Cl)[CH]c1ccco1 + [H], 364.7
- C-Cl: [Cl] + Cl[CH]Cc1ccco1, 336.3
- C-C: Cl[CH]Cl + [CH2]c1ccco1, 302.2

ClCC(Cl)c1ccc(Cl)cc1

- C-H: ClCC(Cl)c1c[c]c(Cl)cc1 + [H], 479.9
- C-H: ClCC(Cl)c1[c]cc(Cl)cc1 + [H], 473.6
- C-C: Cl[CH]CCl + Clc1cc[c]cc1, 418.9
- C-H: Cl[CH]C(Cl)c1ccc(Cl)cc1 + [H], 408.1
- C-Cl: ClCC(Cl)c1cc[c]cc1 + [Cl], 405.8
- C-H: ClC[C](Cl)c1ccc(Cl)cc1 + [H], 360.8
- C-Cl: [Cl] + [CH2]C(Cl)c1ccc(Cl)cc1, 350.4
- C-C: [CH2]Cl + Cl[CH]c1ccc(Cl)cc1, 312.0
- C-Cl: ClC[CH]c1ccc(Cl)cc1 + [Cl], 298.4

ClCCC(Cl)C1CC1

- C-H: ClCCC(Cl)C1[CH]C1 + [H], 456.5
- C-H: ClCCC(Cl)[C]1CC1 + [H], 444.5
- C-H: ClC[CH]C(Cl)C1CC1 + [H], 414.9
- C-C: Cl[CH]CCCl + [CH]1CC1, 413.0
- C-H: Cl[CH]CC(Cl)C1CC1 + [H], 410.7
- C-H: ClCC[C](Cl)C1CC1 + [H], 399.7
- C-C: [CH2]Cl + [CH2]C(Cl)C1CC1, 374.5
- C-C: [CH2]CCl + Cl[CH]C1CC1, 363.3
- C-Cl: [Cl] + [CH2]CC(Cl)C1CC1, 358.3
- C-Cl: ClCC[CH]C1CC1 + [Cl], 353.1